Bond dissociation enthalpies (calculated, isolated molecules, 298.15 K, from a machine-learned potential, ±0.5 kcal/mol):

**NC(CF)CC(=O)O**

{"bond": "C-N", "radicals_formed": "[NH2] + O=C(O)C[CH]CF", "bond_dissociation_enthalpy_kcal_per_mol": 88.4}
{"bond": "C-C", "radicals_formed": "N[CH]CC(=O)O + [CH2]F", "bond_dissociation_enthalpy_kcal_per_mol": 85.3}
{"bond": "C-F", "radicals_formed": "[CH2]C(N)CC(=O)O + [F]", "bond_dissociation_enthalpy_kcal_per_mol": 113.6}
{"bond": "C-C", "radicals_formed": "N[CH]CF + [CH2]C(=O)O", "bond_dissociation_enthalpy_kcal_per_mol": 79.1}
{"bond": "C-C", "radicals_formed": "[CH2]C(N)CF + O=[C]O", "bond_dissociation_enthalpy_kcal_per_mol": 93.9}
{"bond": "C-O", "radicals_formed": "NC(CF)C[C]=O + [OH]", "bond_dissociation_enthalpy_kcal_per_mol": 110.1}
{"bond": "N-H", "radicals_formed": "[NH]C(CF)CC(=O)O + [H]", "bond_dissociation_enthalpy_kcal_per_mol": 101.7}
{"bond": "C-H", "radicals_formed": "N[C](CF)CC(=O)O + [H]", "bond_dissociation_enthalpy_kcal_per_mol": 91.5}
{"bond": "C-H", "radicals_formed": "NC([CH]F)CC(=O)O + [H]", "bond_dissociation_enthalpy_kcal_per_mol": 101.4}
{"bond": "C-H", "radicals_formed": "NC([CH]C(=O)O)CF + [H]", "bond_dissociation_enthalpy_kcal_per_mol": 95.5}
{"bond": "O-H", "radicals_formed": "NC(CF)CC([O])=O + [H]", "bond_dissociation_enthalpy_kcal_per_mol": 110.7}

**NC(CF)CC1CC1**

{"bond": "C-N", "radicals_formed": "[NH2] + FC[CH]CC1CC1", "bond_dissociation_enthalpy_kcal_per_mol": 87.4}
{"bond": "C-C", "radicals_formed": "N[CH]CC1CC1 + [CH2]F", "bond_dissociation_enthalpy_kcal_per_mol": 85.5}
{"bond": "C-F", "radicals_formed": "[CH2]C(N)CC1CC1 + [F]", "bond_dissociation_enthalpy_kcal_per_mol": 114.1}
{"bond": "C-C", "radicals_formed": "N[CH]CF + [CH2]C1CC1", "bond_dissociation_enthalpy_kcal_per_mol": 79.0}
{"bond": "C-C", "radicals_formed": "[CH2]C(N)CF + [CH]1CC1", "bond_dissociation_enthalpy_kcal_per_mol": 98.7}
{"bond": "N-H", "radicals_formed": "[NH]C(CF)CC1CC1 + [H]", "bond_dissociation_enthalpy_kcal_per_mol": 101.7}
{"bond": "C-H", "radicals_formed": "N[C](CF)CC1CC1 + [H]", "bond_dissociation_enthalpy_kcal_per_mol": 90.9}
{"bond": "C-H", "radicals_formed": "NC([CH]F)CC1CC1 + [H]", "bond_dissociation_enthalpy_kcal_per_mol": 101.0}
{"bond": "C-H", "radicals_formed": "NC([CH]C1CC1)CF + [H]", "bond_dissociation_enthalpy_kcal_per_mol": 96.9}
{"bond": "C-H", "radicals_formed": "NC(CF)C[C]1CC1 + [H]", "bond_dissociation_enthalpy_kcal_per_mol": 106.0}
{"bond": "C-H", "radicals_formed": "NC(CF)CC1[CH]C1 + [H]", "bond_dissociation_enthalpy_kcal_per_mol": 108.9}

**NC(CF)Cc1ccccc1**

{"bond": "C-N", "radicals_formed": "[NH2] + FC[CH]Cc1ccccc1", "bond_dissociation_enthalpy_kcal_per_mol": 88.3}
{"bond": "C-C", "radicals_formed": "N[CH]Cc1ccccc1 + [CH2]F", "bond_dissociation_enthalpy_kcal_per_mol": 86.1}
{"bond": "C-F", "radicals_formed": "[CH2]C(N)Cc1ccccc1 + [F]", "bond_dissociation_enthalpy_kcal_per_mol": 114.2}
{"bond": "C-C", "radicals_formed": "N[CH]CF + [CH2]c1ccccc1", "bond_dissociation_enthalpy_kcal_per_mol": 70.7}
{"bond": "C-C", "radicals_formed": "[CH2]C(N)CF + [c]1ccccc1", "bond_dissociation_enthalpy_kcal_per_mol": 103.9}
{"bond": "N-H", "radicals_formed": "[NH]C(CF)Cc1ccccc1 + [H]", "bond_dissociation_enthalpy_kcal_per_mol": 101.4}
{"bond": "C-H", "radicals_formed": "N[C](CF)Cc1ccccc1 + [H]", "bond_dissociation_enthalpy_kcal_per_mol": 91.1}
{"bond": "C-H", "radicals_formed": "NC([CH]F)Cc1ccccc1 + [H]", "bond_dissociation_enthalpy_kcal_per_mol": 101.0}
{"bond": "C-H", "radicals_formed": "NC([CH]c1ccccc1)CF + [H]", "bond_dissociation_enthalpy_kcal_per_mol": 89.3}
{"bond": "C-H", "radicals_formed": "NC(CF)Cc1[c]cccc1 + [H]", "bond_dissociation_enthalpy_kcal_per_mol": 113.0}
{"bond": "C-H", "radicals_formed": "NC(CF)Cc1c[c]ccc1 + [H]", "bond_dissociation_enthalpy_kcal_per_mol": 112.6}
{"bond": "C-H", "radicals_formed": "NC(CF)Cc1cc[c]cc1 + [H]", "bond_dissociation_enthalpy_kcal_per_mol": 112.9}

**NC(CO)C(F)(F)F**

{"bond": "C-N", "radicals_formed": "[NH2] + OC[CH]C(F)(F)F", "bond_dissociation_enthalpy_kcal_per_mol": 91.2}
{"bond": "C-C", "radicals_formed": "N[CH]C(F)(F)F + [CH2]O", "bond_dissociation_enthalpy_kcal_per_mol": 81.5}
{"bond": "C-O", "radicals_formed": "[CH2]C(N)C(F)(F)F + [OH]", "bond_dissociation_enthalpy_kcal_per_mol": 95.9}
{"bond": "C-C", "radicals_formed": "N[CH]CO + F[C](F)F", "bond_dissociation_enthalpy_kcal_per_mol": 94.4}
{"bond": "C-F", "radicals_formed": "NC(CO)[C](F)F + [F]", "bond_dissociation_enthalpy_kcal_per_mol": 127.3}
{"bond": "N-H", "radicals_formed": "[NH]C(CO)C(F)(F)F + [H]", "bond_dissociation_enthalpy_kcal_per_mol": 103.6}
{"bond": "C-H", "radicals_formed": "N[C](CO)C(F)(F)F + [H]", "bond_dissociation_enthalpy_kcal_per_mol": 92.5}
{"bond": "C-H", "radicals_formed": "NC([CH]O)C(F)(F)F + [H]", "bond_dissociation_enthalpy_kcal_per_mol": 94.4}
{"bond": "O-H", "radicals_formed": "NC(C[O])C(F)(F)F + [H]", "bond_dissociation_enthalpy_kcal_per_mol": 107.2}

**NC(CO)Cc1ccccc1**

{"bond": "C-N", "radicals_formed": "[NH2] + OC[CH]Cc1ccccc1", "bond_dissociation_enthalpy_kcal_per_mol": 89.3}
{"bond": "C-C", "radicals_formed": "N[CH]Cc1ccccc1 + [CH2]O", "bond_dissociation_enthalpy_kcal_per_mol": 82.3}
{"bond": "C-O", "radicals_formed": "[CH2]C(N)Cc1ccccc1 + [OH]", "bond_dissociation_enthalpy_kcal_per_mol": 97.0}
{"bond": "C-C", "radicals_formed": "N[CH]CO + [CH2]c1ccccc1", "bond_dissociation_enthalpy_kcal_per_mol": 73.1}
{"bond": "C-C", "radicals_formed": "[CH2]C(N)CO + [c]1ccccc1", "bond_dissociation_enthalpy_kcal_per_mol": 103.6}
{"bond": "N-H", "radicals_formed": "[NH]C(CO)Cc1ccccc1 + [H]", "bond_dissociation_enthalpy_kcal_per_mol": 100.9}
{"bond": "C-H", "radicals_formed": "N[C](CO)Cc1ccccc1 + [H]", "bond_dissociation_enthalpy_kcal_per_mol": 91.8}
{"bond": "C-H", "radicals_formed": "NC([CH]O)Cc1ccccc1 + [H]", "bond_dissociation_enthalpy_kcal_per_mol": 94.5}
{"bond": "O-H", "radicals_formed": "NC(C[O])Cc1ccccc1 + [H]", "bond_dissociation_enthalpy_kcal_per_mol": 106.2}
{"bond": "C-H", "radicals_formed": "NC([CH]c1ccccc1)CO + [H]", "bond_dissociation_enthalpy_kcal_per_mol": 89.9}
{"bond": "C-H", "radicals_formed": "NC(CO)Cc1[c]cccc1 + [H]", "bond_dissociation_enthalpy_kcal_per_mol": 112.4}
{"bond": "C-H", "radicals_formed": "NC(CO)Cc1c[c]ccc1 + [H]", "bond_dissociation_enthalpy_kcal_per_mol": 112.5}
{"bond": "C-H", "radicals_formed": "NC(CO)Cc1cc[c]cc1 + [H]", "bond_dissociation_enthalpy_kcal_per_mol": 112.9}

**NC(CO)OC(F)(F)F**

{"bond": "C-N", "radicals_formed": "[NH2] + OC[CH]OC(F)(F)F", "bond_dissociation_enthalpy_kcal_per_mol": 94.9}
{"bond": "C-C", "radicals_formed": "N[CH]OC(F)(F)F + [CH2]O", "bond_dissociation_enthalpy_kcal_per_mol": 88.9}
{"bond": "C-O", "radicals_formed": "[CH2]C(N)OC(F)(F)F + [OH]", "bond_dissociation_enthalpy_kcal_per_mol": 96.4}
{"bond": "C-O", "radicals_formed": "N[CH]CO + [O]C(F)(F)F", "bond_dissociation_enthalpy_kcal_per_mol": 99.4}
{"bond": "C-O", "radicals_formed": "NC([O])CO + F[C](F)F", "bond_dissociation_enthalpy_kcal_per_mol": 105.1}
{"bond": "C-F", "radicals_formed": "NC(CO)O[C](F)F + [F]", "bond_dissociation_enthalpy_kcal_per_mol": 128.0}
{"bond": "N-H", "radicals_formed": "[NH]C(CO)OC(F)(F)F + [H]", "bond_dissociation_enthalpy_kcal_per_mol": 105.2}
{"bond": "C-H", "radicals_formed": "N[C](CO)OC(F)(F)F + [H]", "bond_dissociation_enthalpy_kcal_per_mol": 98.4}
{"bond": "C-H", "radicals_formed": "NC([CH]O)OC(F)(F)F + [H]", "bond_dissociation_enthalpy_kcal_per_mol": 97.9}
{"bond": "O-H", "radicals_formed": "NC(C[O])OC(F)(F)F + [H]", "bond_dissociation_enthalpy_kcal_per_mol": 107.2}

**NC(COc1ccccc1)C(F)F**

{"bond": "C-N", "radicals_formed": "[NH2] + FC(F)[CH]COc1ccccc1", "bond_dissociation_enthalpy_kcal_per_mol": 90.4}
{"bond": "C-C", "radicals_formed": "N[CH]C(F)F + [CH2]Oc1ccccc1", "bond_dissociation_enthalpy_kcal_per_mol": 82.2}
{"bond": "C-O", "radicals_formed": "[CH2]C(N)C(F)F + [O]c1ccccc1", "bond_dissociation_enthalpy_kcal_per_mol": 68.0}
{"bond": "C-O", "radicals_formed": "NC(C[O])C(F)F + [c]1ccccc1", "bond_dissociation_enthalpy_kcal_per_mol": 102.0}
{"bond": "C-C", "radicals_formed": "N[CH]COc1ccccc1 + F[CH]F", "bond_dissociation_enthalpy_kcal_per_mol": 88.7}
{"bond": "C-F", "radicals_formed": "NC([CH]F)COc1ccccc1 + [F]", "bond_dissociation_enthalpy_kcal_per_mol": 121.9}
{"bond": "N-H", "radicals_formed": "[NH]C(COc1ccccc1)C(F)F + [H]", "bond_dissociation_enthalpy_kcal_per_mol": 103.1}
{"bond": "C-H", "radicals_formed": "N[C](COc1ccccc1)C(F)F + [H]", "bond_dissociation_enthalpy_kcal_per_mol": 92.1}
{"bond": "C-H", "radicals_formed": "NC([CH]Oc1ccccc1)C(F)F + [H]", "bond_dissociation_enthalpy_kcal_per_mol": 98.1}
{"bond": "C-H", "radicals_formed": "NC(COc1[c]cccc1)C(F)F + [H]", "bond_dissociation_enthalpy_kcal_per_mol": 112.7}
{"bond": "C-H", "radicals_formed": "NC(COc1c[c]ccc1)C(F)F + [H]", "bond_dissociation_enthalpy_kcal_per_mol": 112.6}
{"bond": "C-H", "radicals_formed": "NC(COc1cc[c]cc1)C(F)F + [H]", "bond_dissociation_enthalpy_kcal_per_mol": 113.8}
{"bond": "C-H", "radicals_formed": "NC(COc1ccccc1)[C](F)F + [H]", "bond_dissociation_enthalpy_kcal_per_mol": 102.8}

**NC(CS)C(=O)O**

{"bond": "C-N", "radicals_formed": "[NH2] + O=C(O)[CH]CS", "bond_dissociation_enthalpy_kcal_per_mol": 82.2}
{"bond": "C-C", "radicals_formed": "N[CH]C(=O)O + [CH2]S", "bond_dissociation_enthalpy_kcal_per_mol": 65.9}
{"bond": "C-S", "radicals_formed": "[CH2]C(N)C(=O)O + [SH]", "bond_dissociation_enthalpy_kcal_per_mol": 77.3}
{"bond": "C-C", "radicals_formed": "N[CH]CS + O=[C]O", "bond_dissociation_enthalpy_kcal_per_mol": 85.2}
{"bond": "C-O", "radicals_formed": "NC([C]=O)CS + [OH]", "bond_dissociation_enthalpy_kcal_per_mol": 109.7}
{"bond": "N-H", "radicals_formed": "[NH]C(CS)C(=O)O + [H]", "bond_dissociation_enthalpy_kcal_per_mol": 104.0}
{"bond": "C-H", "radicals_formed": "N[C](CS)C(=O)O + [H]", "bond_dissociation_enthalpy_kcal_per_mol": 80.0}
{"bond": "C-H", "radicals_formed": "NC([CH]S)C(=O)O + [H]", "bond_dissociation_enthalpy_kcal_per_mol": 96.5}
{"bond": "S-H", "radicals_formed": "NC(C[S])C(=O)O + [H]", "bond_dissociation_enthalpy_kcal_per_mol": 88.4}
{"bond": "O-H", "radicals_formed": "NC(CS)C([O])=O + [H]", "bond_dissociation_enthalpy_kcal_per_mol": 110.2}